Vibrations, computed (gas phase, harmonic)

CN(C)c1cnccc1OC(=O)C1CCCCCC1, C15H22N2O2

Harmonic vibrations (cm^-1): 24, 38, 52, 59, 86, 107, 122, 150, 191, 198, 223, 234, 250, 254, 273, 294, 310, 340, 355, 357, 403, 422, 492, 494, 511, 542, 555, 602, 614, 682, 728, 750, 761, 780, 822, 838, 845, 858, 869, 885, 922, 945, 970, 976, 988, 992, 1016, 1042, 1042, 1064, 1070, 1092, 1120, 1136, 1151, 1157, 1172, 1183, 1194, 1204, 1225, 1235, 1242, 1260, 1261, 1265, 1300, 1308, 1318, 1335, 1345, 1356, 1368, 1383, 1396, 1400, 1402, 1423, 1440, 1443, 1468, 1487, 1490, 1492, 1493, 1496, 1503, 1507, 1509, 1512, 1519, 1536, 1615, 1642, 1813, 2968, 2976, 3013, 3017, 3023, 3026, 3039, 3043, 3059, 3062, 3066, 3071, 3074, 3074, 3080, 3093, 3094, 3122, 3138, 3167, 3182, 3216
Zero-point energy: 223.3 kcal/mol
Entropy at 298.15 K (vibrations below 60 cm^-1 counted as 60): 570.6 J/(mol K)
Rotational constants (GHz): 0.824, 0.232, 0.201

COC(=O)[C@]1(NC(=O)Nc2cc[nH]n2)CC[C@H]2CCS[C@H]2C1, C14H20N4O3S

Harmonic vibrations (cm^-1): 17, 30, 50, 64, 70, 75, 93, 111, 128, 141, 162, 202, 208, 218, 253, 268, 290, 300, 320, 325, 350, 372, 425, 438, 440, 467, 472, 507, 517, 572, 590, 614, 644, 650, 701, 706, 709, 742, 750, 765, 775, 815, 827, 853, 859, 864, 893, 938, 944, 945, 947, 992, 998, 1014, 1021, 1060, 1065, 1071, 1076, 1098, 1109, 1115, 1128, 1165, 1183, 1185, 1204, 1219, 1222, 1235, 1252, 1267, 1282, 1291, 1296, 1307, 1326, 1344, 1352, 1356, 1366, 1373, 1392, 1403, 1410, 1451, 1476, 1480, 1488, 1490, 1496, 1501, 1504, 1506, 1507, 1570, 1581, 1611, 1742, 1795, 3022, 3030, 3038, 3043, 3052, 3061, 3062, 3068, 3083, 3084, 3091, 3122, 3126, 3144, 3175, 3265, 3282, 3498, 3658, 3698
Zero-point energy: 217.9 kcal/mol
Entropy at 298.15 K (vibrations below 60 cm^-1 counted as 60): 621.1 J/(mol K)
Rotational constants (GHz): 0.293, 0.259, 0.165